**Bond dissociation enthalpy by substituent, calculated (isolated molecules, 298.15 K, from a machine-learned potential, ±2 kJ/mol)**

| substituent | molecule | product | bond dissociation enthalpy (kJ/mol) |
| --- | --- | --- | --- |
| dimethylamino | CN(C)CC(CC(=O)O)C(=O)O | CN(C)CC(CC(=O)O)C([O])=O + [H] | 440 |
| carboxy | O=C(O)CC(CC(=O)O)C(=O)O | [O]C(=O)C(CC(=O)O)CC(=O)O + [H] | 458 |
| allyl | C=CCCC(CC(=O)O)C(=O)O | C=CCCC(CC(=O)O)C([O])=O + [H] | 461 |
| 4-aminophenyl | Nc1ccc(CC(CC(=O)O)C(=O)O)cc1 | Nc1ccc(CC(CC(=O)O)C([O])=O)cc1 + [H] | 461 |
| H | CC(CC(=O)O)C(=O)O | CC(CC(=O)O)C([O])=O + [H] | 461 |
| fluoro | O=C(O)CC(CF)C(=O)O | [O]C(=O)C(CF)CC(=O)O + [H] | 462 |
| dihydroxyboryl | O=C(O)CC(CB(O)O)C(=O)O | [O]C(=O)C(CB(O)O)CC(=O)O + [H] | 462 |